**Computed deprotonation enthalpy by substituent (isolated molecules, 298.15 K, ±0.5 kcal/mol)**

| substituent | molecule | product | deprotonation enthalpy (kcal/mol) |
| --- | --- | --- | --- |
| tert-butyl | C=CCOC(=O)C(N)C(C)(C)C | C=CCOC(=O)C([NH-])C(C)(C)C | 381.5 |
| methyl | C=CCOC(=O)C(C)N | C=CCOC(=O)C(C)[NH-] | 386.0 |
| isopropyl | C=CCOC(=O)C(N)C(C)C | C=CCOC(=O)C([NH-])C(C)C | 386.7 |
| amino | C=CCOC(=O)C(N)N | C=CCOC(=O)C([NH-])N | 379.9 |
| ethyl | C=CCOC(=O)C(N)CC | C=CCOC(=O)C([NH-])CC | 385.6 |
| dimethylamino | C=CCOC(=O)C(N)N(C)C | C=CCOC(=O)C([NH-])N(C)C | 380.7 |
| formyl | C=CCOC(=O)C(N)C=O | C=CCOC(=O)C([NH-])C=O | 373.8 |
| vinyl | C=CCOC(=O)C(N)C=C | C=CCOC(=O)C([NH-])C=C | 383.4 |
| hydroxy | C=CCOC(=O)C(N)O | C=CCOC(=O)C([NH-])O | 374.8 |
| hydroxymethyl | C=CCOC(=O)C(N)CO | C=CCOC(=O)C([NH-])CO | 375.3 |
| acetyl | C=CCOC(=O)C(N)C(C)=O | C=CCOC(=O)C([NH-])C(C)=O | 377.9 |
| cyclopropyl | C=CCOC(=O)C(N)C1CC1 | C=CCOC(=O)C([NH-])C1CC1 | 383.7 |
| acetamido | C=CCOC(=O)C(N)NC(C)=O | C=CCOC(=O)C([NH-])NC(C)=O | 371.8 |
| carbamoyl | C=CCOC(=O)C(N)C(N)=O | C=CCOC(=O)C([NH-])C(N)=O | 371.8 |
| aminomethyl | C=CCOC(=O)C(N)CN | C=CCOC(=O)C([NH-])CN | 381.3 |
| benzyl | C=CCOC(=O)C(N)Cc1ccccc1 | C=CCOC(=O)C([NH-])Cc1ccccc1 | 381.8 |
| methoxy | C=CCOC(=O)C(N)OC | C=CCOC(=O)C([NH-])OC | 376.3 |
| ethynyl | C#CC(N)C(=O)OCC=C | C#CC([NH-])C(=O)OCC=C | 380.0 |
| methoxycarbonyl | C=CCOC(=O)C(N)C(=O)OC | C=CCOC(=O)C([NH-])C(=O)OC | 380.5 |
| H | C=CCOC(=O)CN | C=CCOC(=O)C[NH-] | 386.0 |
| trifluoromethyl | C=CCOC(=O)C(N)C(F)(F)F | C=CCOC(=O)C([NH-])C(F)(F)F | 373.6 |
| cyano | C=CCOC(=O)C(N)C#N | C=CCOC(=O)C([NH-])C#N | 369.4 |
| phenyl | C=CCOC(=O)C(N)c1ccccc1 | C=CCOC(=O)C([NH-])c1ccccc1 | 379.6 |